**Computed electron affinities of radicals (isolated molecules, 298.15 K, ±2 kJ/mol)**

| radical | anion | electron affinity (kJ/mol) |
| --- | --- | --- |
| CN(C=CC1CCC1)C[CH]C(=O)O | CN(C=CC1CCC1)C[CH-]C(=O)O | 207 |
| CN(C=CC1CCC1)CCC([O])=O | CN(C=CC1CCC1)CCC(=O)[O-] | 319 |
| CN([CH]S(C)(=O)=O)C=CC1CCC1 | CN(C=CC1CCC1)[CH-]S(C)(=O)=O | 176 |
| [CH2]S(=O)(=O)CN(C)C=CC1CCC1 | [CH2-]S(=O)(=O)CN(C)C=CC1CCC1 | 240 |
| CN(C=CC1CO1)CC[NH] | CN(C=CC1CO1)CC[NH-] | 114 |
| CN(C=CCC[O])CCF | CN(C=CCC[O-])CCF | 190 |
| CN(C=CCC[O])CP(C)C | CN(C=CCC[O-])CP(C)C | 212 |
| CN(C=CCCl)CC[O] | CN(C=CCCl)CC[O-] | 228 |
| CN(C=CCF)Cc1ccc([NH])cc1 | CN(C=CCF)Cc1ccc([NH-])cc1 | 187 |
| CN(C=CC[O])CC1CC1 | CN(C=CC[O-])CC1CC1 | 176 |
| CN(C=CC[O])CCCl | CN(C=CC[O-])CCCl | 196 |